Distorted molecules, calculated positions (Å) and forces (eV/Å, ±0.009). Atoms in the order of the SMILES, hydrogens last

C=CCCC(=O)SCC(=C)C

Energy above the relaxed shape: 0.245 eV

atom x y z Fx Fy Fz
C1 0.295 2.328 1.223 -0.001 0.030 -0.028
C2 -0.146 1.879 2.397 -0.015 -0.026 0.025
C3 0.201 0.567 3.035 0.036 0.021 0.001
C4 1.106 -0.333 2.206 -0.029 -0.016 0.000
C5 0.382 -0.916 1.009 0.004 0.005 0.009
O6 -0.767 -1.280 1.044 -0.009 0.004 -0.006
S7 1.411 -1.050 -0.429 0.006 0.011 0.000
C8 0.249 -1.809 -1.598 -0.168 0.191 0.129
C9 -0.388 -0.808 -2.516 -0.563 0.731 -0.338
C10 -0.116 -0.821 -3.822 0.115 -0.118 -0.067
C11 -1.369 0.222 -1.948 2.184 -3.559 4.290
H12 0.969 1.756 0.598 -0.002 0.005 -0.002
H13 -0.016 3.293 0.849 0.006 -0.022 0.008
H14 -0.825 2.503 2.969 0.004 0.001 -0.005
H15 0.681 0.761 3.998 -0.002 -0.001 0.000
H16 -0.720 0.026 3.257 -0.019 -0.008 0.002
H17 2.008 0.186 1.882 0.013 0.007 -0.007
H18 1.424 -1.187 2.807 0.000 0.002 0.001
H19 -0.495 -2.308 -0.977 -0.002 -0.012 0.002
H20 0.818 -2.550 -2.155 -0.027 0.031 -0.041
H21 -0.579 -0.114 -4.497 0.014 -0.015 -0.001
H22 0.572 -1.540 -4.246 0.009 -0.004 -0.036
H23 -1.753 0.840 -2.635 -1.359 2.190 -2.501
H24 -0.829 0.766 -1.128 -0.519 -0.090 -0.800
H25 -2.146 -0.356 -1.383 0.322 0.643 -0.635

Bond to hydrogen, length, relaxed length, force on H away from its neighbour:
C1–H12 1.083 1.083 -0.003
C1–H13 1.081 1.081 -0.024
C2–H14 1.085 1.085 -0.005
C3–H15 1.093 1.093 -0.001
C3–H16 1.091 1.091 0.020
C4–H17 1.090 1.090 0.016
C4–H18 1.092 1.092 -0.001
C8–H19 1.090 1.090 0.008
C8–H20 1.088 1.088 -0.014
C10–H21 1.082 1.082 -0.015
C10–H22 1.082 1.082 0.022
C11–H23 1.001 1.087 3.591
C11–H24 1.122 1.092 -0.878
C11–H25 1.121 1.091 -0.875

N#Cc1cccc(CCc2ccccc2)c1

Energy above the relaxed shape: 0.166 eV

atom x y z Fx Fy Fz
N1 -1.179 3.661 -2.161 0.002 0.024 0.002
C2 -1.007 2.516 -2.160 -0.003 -0.027 -0.006
C3 -0.804 1.095 -2.160 -0.001 0.015 -0.008
C4 -1.659 0.275 -2.897 -0.010 0.009 0.000
C5 -1.458 -1.097 -2.881 0.028 0.003 0.029
C6 -0.418 -1.642 -2.134 -0.010 0.022 -0.016
C7 0.442 -0.830 -1.394 -0.011 0.003 -0.016
C8 1.513 -1.438 -0.534 0.014 -0.002 0.005
C9 0.994 -1.781 0.875 -0.009 -0.001 0.001
C10 0.553 -0.556 1.626 -0.065 -0.102 -0.077
C11 1.495 0.257 2.257 0.002 0.035 0.017
C12 1.112 1.437 2.885 0.011 0.027 0.015
C13 -0.226 1.821 2.889 0.030 -0.028 -0.013
C14 -1.174 1.015 2.270 -0.090 -0.057 -0.053
C15 -0.785 -0.164 1.643 -1.751 -1.446 -1.126
C16 0.241 0.548 -1.416 -0.015 -0.046 -0.009
H17 -2.462 0.714 -3.471 0.003 0.000 0.002
H18 -2.111 -1.742 -3.450 -0.008 -0.013 -0.012
H19 -0.270 -2.714 -2.127 0.002 -0.012 0.005
H20 1.890 -2.347 -1.006 -0.003 0.005 0.002
H21 2.351 -0.745 -0.443 0.003 -0.001 -0.003
H22 1.789 -2.287 1.425 0.010 -0.003 0.001
H23 0.162 -2.481 0.786 0.000 0.003 0.005
H24 2.538 -0.037 2.255 -0.015 -0.003 -0.004
H25 1.854 2.055 3.371 -0.012 -0.012 -0.009
H26 -0.526 2.740 3.372 -0.004 -0.002 0.002
H27 -2.215 1.307 2.269 -0.005 0.007 0.003
H28 -1.600 -0.846 1.104 1.892 1.580 1.243
H29 0.886 1.200 -0.843 0.018 0.021 0.019

Bond to hydrogen, length, relaxed length, force on H away from its neighbour:
C4–H17 1.080 1.080 -0.003
C5–H18 1.080 1.080 0.019
C6–H19 1.082 1.082 0.012
C8–H20 1.091 1.091 -0.006
C8–H21 1.091 1.091 0.001
C9–H22 1.091 1.091 0.009
C9–H23 1.091 1.091 -0.002
C11–H24 1.084 1.084 -0.014
C12–H25 1.081 1.081 -0.019
C13–H26 1.081 1.081 0.000
C14–H27 1.081 1.081 0.007
C15–H28 1.192 1.082 -2.761
C16–H29 1.081 1.081 0.033

C#CCCSC[C@H]1CO1

Energy above the relaxed shape: 0.373 eV

atom x y z Fx Fy Fz
C1 -0.478 -3.901 -0.129 0.004 0.009 -0.001
C2 -0.237 -2.796 -0.544 0.003 0.009 0.006
C3 0.097 -1.453 -1.015 0.021 -0.018 -0.119
C4 1.263 -0.867 -0.221 1.536 -0.624 -6.033
S5 1.850 0.720 -0.853 0.043 0.033 -0.042
C6 0.418 1.784 -0.566 -0.010 0.001 0.024
C7 -0.004 1.844 0.870 -0.032 0.016 -0.026
C8 -1.392 2.130 1.233 0.021 -0.003 0.005
O9 -0.880 0.796 1.300 0.012 -0.016 0.008
H10 -0.701 -4.874 0.232 -0.004 -0.014 0.002
H11 0.355 -1.486 -2.074 -0.021 -0.008 0.011
H12 -0.778 -0.813 -0.905 0.009 0.001 0.007
H13 1.027 -0.786 0.702 -1.600 0.616 6.253
H14 2.130 -1.524 -0.292 0.003 0.008 -0.091
H15 -0.426 1.478 -1.184 0.000 -0.004 -0.005
H16 0.740 2.771 -0.901 0.005 0.002 0.000
H17 0.776 2.085 1.582 0.012 -0.001 0.012
H18 -1.612 2.581 2.191 0.002 -0.001 -0.006
H19 -2.118 2.300 0.447 -0.003 -0.005 -0.007

Bond to hydrogen, length, relaxed length, force on H away from its neighbour:
C1–H10 1.061 1.061 0.014
C3–H11 1.090 1.090 -0.015
C3–H12 1.090 1.090 -0.006
C4–H13 0.956 1.088 6.483
C4–H14 1.090 1.090 0.003
C6–H15 1.090 1.090 0.004
C6–H16 1.091 1.091 0.003
C7–H17 1.083 1.083 0.016
C8–H18 1.081 1.081 -0.006
C8–H19 1.083 1.083 0.006

C=C(C)CC(=O)CC(N)=O

Energy above the relaxed shape: 11.378 eV

atom x y z Fx Fy Fz
C1 -2.065 -1.588 0.748 10.970 -1.961 -1.300
C2 -0.916 -1.341 -0.328 -14.099 0.179 4.281
C3 -1.445 -0.799 -1.659 -4.654 2.592 7.480
C4 0.280 -1.465 0.210 8.617 -4.995 -5.412
C5 1.198 -0.387 -0.220 -6.647 2.513 11.525
O6 1.988 0.013 -0.882 7.829 0.506 -9.777
C7 1.030 0.670 0.948 -3.034 0.697 4.418
C8 0.905 2.248 0.709 -2.434 -2.683 -1.354
N9 1.606 2.630 -0.485 -6.252 -12.309 11.509
O10 0.006 2.840 1.328 2.793 0.001 -1.273
H11 -2.914 -1.147 0.587 -5.038 1.711 -0.593
H12 -1.571 -1.994 1.748 -1.863 1.084 -2.010
H13 -2.635 -0.613 -1.649 2.972 -0.680 0.111
H14 -1.165 -1.411 -2.298 2.167 -5.355 -6.552
H15 -0.970 0.079 -1.732 1.464 3.543 -1.133
H16 0.714 -2.216 -0.694 -0.155 0.237 1.528
H17 0.623 -2.037 1.056 -0.702 0.605 0.794
H18 0.062 0.381 1.763 2.709 1.011 -2.437
H19 1.922 0.555 1.591 -0.152 -0.232 -0.326
H20 1.920 1.945 -0.826 6.529 -10.836 -7.165
H21 1.534 3.396 -0.482 -1.022 24.372 -2.312

Bond to hydrogen, length, relaxed length, force on H away from its neighbour:
C1–H11 0.970 1.081 5.285
C1–H12 1.187 1.081 -2.840
C3–H13 1.204 1.088 -3.040
C3–H14 0.928 1.091 8.697
C3–H15 1.001 1.092 3.885
C4–H16 1.253 1.090 -1.298
C4–H17 1.077 1.091 0.079
C7–H18 1.298 1.086 -3.776
C7–H19 1.106 1.093 -0.288
N9–H20 0.827 1.007 14.407
N9–H21 0.769 1.003 24.351